Calculated reaction energies (isolated molecules, 298.15 K, from a machine-learned potential, ±3 kJ/mol):

reaction	heat of reaction (kJ/mol)
CSc1cccc(S(C)(=O)=O)c1Br + ClCl = CSc1c(Cl)ccc(S(C)(=O)=O)c1Br + Cl	-111
CSc1cccc(S(C)(=O)=O)c1Br + ClCl = CS(=O)(=O)c1cccc(SCCl)c1Br + Cl	-113
CSc1cccc(S(C)(=O)=O)c1Br + ClCl = CSc1cccc(S(=O)(=O)CCl)c1Br + Cl	-97
CSc1cccc(S(C)(=O)=O)c1Br + O[N+](=O)[O-] = CSc1ccc([N+](=O)[O-])c(S(C)(=O)=O)c1Br + O	-77